Computed electron affinities of radicals (gas phase, 298.15 K, from a machine-learned potential, ±0.02 eV)

radical: anion, electron affinity (eV)
- [O]CCCC(=O)C=CO: O=C(C=CO)CCC[O-], 2.110
- O=C([CH]C1CO1)C=CO: O=C(C=CO)[CH-]C1CO1, 2.403
- O=C([CH]CCO)C=CO: O=C(C=CO)[CH-]CCO, 2.448
- O=C([CH]B(O)O)C=CO: O=C(C=CO)[CH-]B(O)O, 2.914
- [O]C=CC(=O)CC1CO1: O=C(C=C[O-])CC1CO1, 3.077
- O=C[CH]C(=O)C=CCF: O=C[CH-]C(=O)C=CCF, 3.149
- [O]C=CC(=O)CCCO: O=C(C=C[O-])CCCO, 3.289
- [O]C=CC(=O)CB(O)O: O=C(C=C[O-])CB(O)O, 3.290
- CC(C)(C)C=CC([O])=O: CC(C)(C)C=CC(=O)[O-], 3.368
- [O]B(O)CC(=O)C=CO: O=C(C=CO)CB([O-])O, 3.469
- [O]C(=O)C=CF: O=C([O-])C=CF, 3.685
- [O]C(=O)C=CBr: O=C([O-])C=CBr, 3.826
- [O]C(=O)C=CC(=O)O: O=C([O-])C=CC(=O)O, 4.580